Calculated conformers (isolated molecules, atoms numbered as in the SMILES, hydrogens last, machine-learned potential, ±0.1 kcal/mol)

CC[C@]12CCC[C@]1(C[C@@H]1NCSCC[C@H]3NCCCC[C@@H]31)NCC2:

{"conformer": "1", "shape": "C1-C2-C3-C4 -67°; C6-C7-C8-C9 -67°; C7-C8-C9-N10 -66°; hydrogen bond N10-H···N22 1.96 Å", "energy_above_the_lowest_kcal_per_mol": 0.00}
{"conformer": "2", "shape": "C1-C2-C3-C4 -67°; C6-C7-C8-C9 -98°; C7-C8-C9-N10 -175°", "energy_above_the_lowest_kcal_per_mol": 1.97}
{"conformer": "3", "shape": "C1-C2-C3-C4 169°; C6-C7-C8-C9 -58°; C7-C8-C9-N10 -58°; hydrogen bond N10-H···N22 1.99 Å", "energy_above_the_lowest_kcal_per_mol": 2.82}
{"conformer": "4", "shape": "C1-C2-C3-C4 -73°; C6-C7-C8-C9 -68°; C7-C8-C9-N10 -113°", "energy_above_the_lowest_kcal_per_mol": 3.04}
{"conformer": "5", "shape": "C1-C2-C3-C4 -75°; C6-C7-C8-C9 -99°; C7-C8-C9-N10 -165°", "energy_above_the_lowest_kcal_per_mol": 6.36}

CC[C@]12CCC[C@@]1(C[C@H]1NCSCC[C@H]3NCCCC[C@H]31)NCC2:

{"conformer": "1", "shape": "C1-C2-C3-C4 -67°; C6-C7-C8-C9 64°; C7-C8-C9-N10 79°; hydrogen bond N10-H···N22 2.06 Å", "energy_above_the_lowest_kcal_per_mol": 0.00}
{"conformer": "2", "shape": "C1-C2-C3-C4 -63°; C6-C7-C8-C9 58°; C7-C8-C9-N10 62°; hydrogen bond N10-H···N22 2.26 Å", "energy_above_the_lowest_kcal_per_mol": 1.45}
{"conformer": "3", "shape": "C1-C2-C3-C4 -62°; C6-C7-C8-C9 53°; C7-C8-C9-N10 69°", "energy_above_the_lowest_kcal_per_mol": 1.95}
{"conformer": "4", "shape": "C1-C2-C3-C4 56°; C6-C7-C8-C9 63°; C7-C8-C9-N10 142°", "energy_above_the_lowest_kcal_per_mol": 3.45}
{"conformer": "5", "shape": "C1-C2-C3-C4 -67°; C6-C7-C8-C9 -43°; C7-C8-C9-N10 89°", "energy_above_the_lowest_kcal_per_mol": 5.65}

CC[C@]12CCC[C@H]1[C@H](C(N)=O)COC[C@H]2B(O)O:

{"conformer": "1", "shape": "C1-C2-C3-C4 -73°; C7-C8-C9-N10 -65°; C8-C9-N10-H32 174°; C14-C15-B16-O17 -160°; C15-B16-O17-H39 177°; hydrogen bond O18-H···O13 1.87 Å", "energy_above_the_lowest_kcal_per_mol": 0.00}
{"conformer": "2", "shape": "C1-C2-C3-C4 171°; C7-C8-C9-N10 -63°; C8-C9-N10-H32 172°; C14-C15-B16-O17 -149°; C15-B16-O17-H39 -179°; hydrogen bond O18-H···O13 1.88 Å", "energy_above_the_lowest_kcal_per_mol": 1.12}
{"conformer": "3", "shape": "C1-C2-C3-C4 -74°; C7-C8-C9-N10 -67°; C8-C9-N10-H32 14°; C14-C15-B16-O17 -150°; C15-B16-O17-H39 -1°; hydrogen bond O18-H···O13 1.88 Å", "energy_above_the_lowest_kcal_per_mol": 3.96}
{"conformer": "4", "shape": "C1-C2-C3-C4 170°; C7-C8-C9-N10 131°; C8-C9-N10-H32 1°; C14-C15-B16-O17 -114°; C15-B16-O17-H39 178°", "energy_above_the_lowest_kcal_per_mol": 4.13}
{"conformer": "5", "shape": "C1-C2-C3-C4 48°; C7-C8-C9-N10 -67°; C8-C9-N10-H32 173°; C14-C15-B16-O17 -53°; C15-B16-O17-H39 5°", "energy_above_the_lowest_kcal_per_mol": 4.58}

CC[C@]12CCC[C@H]1[C@@H](C(N)=O)COC[C@H]2B(O)O:

{"conformer": "1", "shape": "C1-C2-C3-C4 177°; C7-C8-C9-N10 -89°; C8-C9-N10-H32 179°; C14-C15-B16-O17 -113°; C15-B16-O17-H39 179°", "energy_above_the_lowest_kcal_per_mol": 0.00}
{"conformer": "2", "shape": "C1-C2-C3-C4 177°; C7-C8-C9-N10 178°; C8-C9-N10-H32 11°; C14-C15-B16-O17 67°; C15-B16-O17-H39 5°", "energy_above_the_lowest_kcal_per_mol": 1.42}
{"conformer": "3", "shape": "C1-C2-C3-C4 51°; C7-C8-C9-N10 178°; C8-C9-N10-H32 13°; C14-C15-B16-O17 74°; C15-B16-O17-H39 5°", "energy_above_the_lowest_kcal_per_mol": 2.89}
{"conformer": "4", "shape": "C1-C2-C3-C4 172°; C7-C8-C9-N10 -90°; C8-C9-N10-H32 -14°; C14-C15-B16-O17 80°; C15-B16-O17-H39 4°", "energy_above_the_lowest_kcal_per_mol": 3.84}

CC[C@]12CCC[C@@H]1N[C@](C)(O)O2:

{"conformer": "1", "shape": "C1-C2-C3-C4 -84°; N8-C9-O11-H29 -35°", "energy_above_the_lowest_kcal_per_mol": 0.00}
{"conformer": "2", "shape": "C1-C2-C3-C4 -80°; N8-C9-O11-H29 179°", "energy_above_the_lowest_kcal_per_mol": 2.16}
{"conformer": "3", "shape": "C1-C2-C3-C4 173°; N8-C9-O11-H29 -39°", "energy_above_the_lowest_kcal_per_mol": 3.13}
{"conformer": "4", "shape": "C1-C2-C3-C4 26°; N8-C9-O11-H29 -40°", "energy_above_the_lowest_kcal_per_mol": 3.55}
{"conformer": "5", "shape": "C1-C2-C3-C4 160°; N8-C9-O11-H29 173°", "energy_above_the_lowest_kcal_per_mol": 3.66}

CC[C@]12CCCC[C@H](C(=O)OC)[C@H]1C2:

{"conformer": "1", "shape": "C1-C2-C3-C4 -67°; C7-C8-C9-O10 -91°; C8-C9-O11-C12 -176°", "energy_above_the_lowest_kcal_per_mol": 0.00}
{"conformer": "2", "shape": "C1-C2-C3-C4 -69°; C7-C8-C9-O10 -27°; C8-C9-O11-C12 176°", "energy_above_the_lowest_kcal_per_mol": 0.10}
{"conformer": "3", "shape": "C1-C2-C3-C4 61°; C7-C8-C9-O10 -115°; C8-C9-O11-C12 -178°", "energy_above_the_lowest_kcal_per_mol": 1.11}
{"conformer": "4", "shape": "C1-C2-C3-C4 171°; C7-C8-C9-O10 -28°; C8-C9-O11-C12 176°", "energy_above_the_lowest_kcal_per_mol": 1.25}
{"conformer": "5", "shape": "C1-C2-C3-C4 62°; C7-C8-C9-O10 -94°; C8-C9-O11-C12 -176°", "energy_above_the_lowest_kcal_per_mol": 1.37}